## Computed torsional profiles of CS/C=N/C(C)=O (gas phase, the rest relaxed at each angle, atoms numbered as in the SMILES, hydrogens last, from a machine-learned potential, ±0.4 kJ/mol)

C3-N4-C5-C6 angle (degrees)  torsional energy (kJ/mol)
-150                         0.0
-120                         3.5
-90                          8.5
-60                          12.4
-30                          17.1
0                            19.0
30                           17.1
60                           12.4
90                           8.5
120                          3.5
150                          0.0
180                          1.2